**Conformers of COC(CF)(OC)OC (computed, isolated molecules, atoms numbered as in the SMILES, hydrogens last, ±0.1 kcal/mol)**

| conformer | shape | energy above the lowest (kcal/mol) |
| --- | --- | --- |
| 1 | C1-O2-C3-C4 68°; O2-C3-C4-F5 -77°; O2-C3-O6-C7 55°; O2-C3-O8-C9 178° | 0.00 |
| 2 | C1-O2-C3-C4 -176°; O2-C3-C4-F5 -63°; O2-C3-O6-C7 158°; O2-C3-O8-C9 55° | 1.45 |
| 3 | C1-O2-C3-C4 63°; O2-C3-C4-F5 -70°; O2-C3-O6-C7 173°; O2-C3-O8-C9 -54° | 2.42 |
| 4 | C1-O2-C3-C4 -136°; O2-C3-C4-F5 -55°; O2-C3-O6-C7 175°; O2-C3-O8-C9 -52° | 3.89 |
| 5 | C1-O2-C3-C4 -54°; O2-C3-C4-F5 -47°; O2-C3-O6-C7 162°; O2-C3-O8-C9 60° | 4.37 |